## Proton affinities, computed (isolated molecules, 298.15 K, ±2 kJ/mol)

### CC(=O)C(N)C(=O)OCc1ccccc1

| ion formed | atom | proton affinity (kJ/mol) |
| --- | --- | --- |
| CC(=O)C([NH3+])C(=O)OCc1ccccc1 | N | 942.6 |

### CC(=O)c1ccnc2c1CCCC2O

| ion formed | atom | proton affinity (kJ/mol) |
| --- | --- | --- |
| CC(=O)c1cc[nH+]c2c1CCCC2O | N | 956.1 |
| CC(=[OH+])c1ccnc2c1CCCC2O | O | 829.1 |

### O=CCCC(=O)O

| ion formed | atom | proton affinity (kJ/mol) |
| --- | --- | --- |
| O=CCCC(O)=[OH+] | O | 848.4 |

### CCCNS(=O)(=O)c1cccc(C(N)=O)c1

| ion formed | atom | proton affinity (kJ/mol) |
| --- | --- | --- |
| CCCNS(=O)(=O)c1cccc(C(N)=[OH+])c1 | O | 875.6 |
| CCCNS(=O)(=[OH+])c1cccc(C(N)=O)c1 | O | 832.6 |